**Bond lengths and angles of C#C[C@H]1CC[C@H](S(C)(=O)=O)[C@H](O)C1 (computed, gas phase, atoms numbered as in the SMILES, hydrogens last)**

bond,length (Å)
C1#C2,1.206
C2-C3,1.462
C3-C4,1.533
C4-C5,1.525
C5-C6,1.527
C6-S7,1.787
S7-C8,1.767
S7=O9,1.443
S7=O10,1.432
C6-C11,1.537
C11-O12,1.410
C11-C13,1.521
C13-C3,1.533

angle,value (degrees)
C1-C2-C3,178.4
C2-C3-C4,110.9
C2-C3-C13,110.5
C4-C3-C13,110.6
C3-C4-C5,111.5
C4-C5-C6,109.2
C5-C6-S7,109.7
C5-C6-C11,111.4
S7-C6-C11,112.5
C6-S7-C8,104.5
C6-S7-O9,108.2
C6-S7-O10,108.6
C8-S7-O9,107.4
C8-S7-O10,107.7